**Geometry and vibrations of C#CC/C=C\C(=O)OC, C7H8O2, calculated (gas phase, Å, at the energy minimum)**

17
C#CC/C=C\C(=O)OC C7H8O2
C 1.1822 0.3011 -0.0803
O 1.1293 -0.5481 -0.9384
H -1.5656 0.1399 2.0020
H -1.3530 -2.1599 0.7143
H 0.5001 1.2701 1.7382
H 3.8927 1.8559 -0.8310
C -2.9500 -0.9894 0.0476
H 2.7170 1.2035 -2.0071
C -1.5143 -1.1833 0.2496
H -5.1708 -0.6500 -0.2481
C -4.1308 -0.8049 -0.1045
O 2.1778 1.2014 -0.0030
C 3.1687 1.0738 -1.0273
C 0.2169 0.5188 1.0159
H 3.6367 0.0940 -0.9788
C -0.9480 -0.1231 1.1518
H -0.9891 -1.1998 -0.7009

Vibrational wavenumbers, cm⁻¹: 20, 44, 115, 157, 169, 190, 284, 317, 354, 374, 471, 578, 644, 657, 673, 740, 833, 898, 931, 980, 1018, 1040, 1065, 1187, 1211, 1219, 1252, 1274, 1319, 1445, 1475, 1482, 1497, 1508, 1701, 1774, 2179, 3037, 3065, 3134, 3148, 3167, 3180, 3208, 3466
Zero-point energy: 349.8 kJ/mol
Entropy at 298.15 K (vibrations below 60 cm^-1 counted as 60): 408.9 J/(mol K)
Rotational constants (GHz): 5.381, 0.678, 0.638